# Bonds broken and formed, calculated (isolated molecules, 298.15 K, bond dissociation enthalpies in kJ/mol, machine-learned potential, ±3 kJ/mol)

CC(C)(C)c1cc(C#N)cc(C(=O)O)c1 + C → CC#N + CC(C)(C)c1cccc(C(=O)O)c1
Broken: C-C in CC(C)(C)c1cc(C#N)cc(C(=O)O)c1 558, C-H in C 438
Formed: C-C in CC#N 512, C-H in CC(C)(C)c1cccc(C(=O)O)c1 472
ΔH = 996 - 984 = 12 kJ/mol